Calculated geometry (gas phase, Å, at the energy minimum)

38
C14H18N6
H -2.9228 -0.2880 2.5163
C 0.3404 -0.7068 -1.5791
C -1.3872 -0.4230 1.0120
C -0.4219 -1.9646 -1.9807
N 0.1373 -1.0875 3.2618
C -1.8783 -0.4936 2.3236
C -1.1622 2.5794 -1.7112
C 2.0013 -2.9403 0.2852
N -1.1751 -0.8027 3.4051
H -1.6278 5.2352 0.4317
H -0.7259 3.7649 0.7779
N -0.1884 1.7324 -1.2655
C 2.4787 -2.8273 1.7532
H 0.5362 1.9127 -0.5935
H 2.7760 -0.6275 2.2131
C 2.0996 -1.3318 1.7326
H 0.9818 -3.3159 0.2205
N -1.5479 0.6165 -2.5647
H -1.2686 -2.1302 -1.3170
H -2.4572 3.6771 0.4668
C -0.4802 0.5239 -1.8215
H 2.6308 -3.4932 -0.4080
H 3.5538 -2.9622 1.8491
C 2.0322 -1.3878 0.1844
H -0.8065 -1.8504 -2.9911
H 2.8901 -0.9959 -0.3580
C -0.0434 -0.7009 0.8841
H -2.0367 -0.1719 0.1856
H 1.2435 -0.6333 -2.1920
C -1.2743 4.0082 -1.3159
N 0.8116 -0.6844 -0.2004
N -1.9827 1.9321 -2.4975
H -0.3638 4.5384 -1.6008
C 0.6595 -1.0406 2.0617
C -1.5361 4.1809 0.1791
H 1.9700 -3.4396 2.4931
H 0.2352 -2.8303 -1.9418
H -2.0910 4.4280 -1.8985

Structure: CCc1nnc([C@H](C)N2c3ccnnc3[C@H]3CC[C@H]32)[nH]1

38
C14H18N6
H 0.1239 -0.6378 1.1553
H 3.1453 0.9631 -0.9523
H -3.3640 1.9501 1.0308
C -0.6733 -0.5671 -2.5169
N 0.5905 2.9990 1.3168
N 1.0218 -2.2372 -3.0138
H -0.9529 -1.3469 3.2303
H 0.6018 1.2097 -1.2838
H -0.0306 -3.9610 2.2008
C -0.3680 -2.5769 0.4434
C 0.0793 -2.1892 -0.9301
N -1.5192 -0.6388 -0.1390
C 0.2471 -1.2188 -3.3546
H 2.5543 3.4101 -1.1568
C -0.7558 -1.0595 -1.2352
C -0.7660 1.6501 0.2888
H -2.3114 1.0403 -1.0415
C -0.7825 -1.2367 0.9797
C 3.5003 1.7016 -0.2330
C 1.2003 2.5749 0.2411
N 0.9134 -2.7509 -1.7667
H 4.5064 1.9925 -0.5278
H 3.5541 1.2214 0.7424
H -2.6974 0.6126 1.9506
C -1.0867 -1.9310 2.3250
C 2.5831 2.9221 -0.1807
N -0.6620 2.4055 1.3484
H -1.2544 0.2682 -2.8826
C -1.9312 0.7663 -0.0553
N 0.3844 1.7234 -0.4468
C -3.0453 0.9134 0.9646
H -1.3000 -3.1356 0.2863
H 2.9537 3.6514 0.5363
H 0.3780 -0.8802 -4.3738
C 0.0585 -2.9243 1.8951
H 1.0391 -2.5336 2.1556
H -3.8845 0.2863 0.6727
H -2.0502 -2.4364 2.3267

Structure: CCc1nnc([C@H](C)N2c3ccnnc3[C@H]3CC[C@@H]32)[nH]1

38
C14H18N6
N -1.5529 1.9357 -2.8176
C 1.3816 -1.6409 1.9894
C -2.0757 3.6653 -1.1027
N 3.5527 -0.5362 1.2099
H 3.8458 1.3139 -1.4493
C 1.1578 -2.9759 2.7473
C -1.6864 2.3091 -1.5715
H -2.4972 -1.5384 -0.0398
C 3.3337 0.6862 -0.7327
H -0.0662 4.4401 -0.8793
C 0.3822 -2.1417 0.9852
H -1.5921 -2.9825 -0.5173
H -1.2892 5.3377 0.0232
H -0.9427 -2.3013 2.7412
H -0.7339 3.7752 0.6092
H 1.4378 0.7537 -1.7830
C 1.9745 0.3814 -0.9219
C -0.6510 -1.1154 -1.0785
N 4.0961 0.2594 0.2624
H -2.4660 -2.0464 -1.7360
C -0.2918 -2.9260 2.1327
C -1.0461 0.2384 -1.5710
C 1.4242 -0.4285 0.0398
H 0.8513 -0.8875 2.5865
C -1.8796 -1.9778 -0.8229
H -0.7817 -3.8635 1.8848
H 0.8806 -2.8957 0.3561
N -1.3843 1.2648 -0.7433
C 2.2915 -0.8663 1.0909
N 0.1143 -0.9595 0.1598
H -2.9909 3.5982 -0.5116
N -1.1391 0.6108 -2.8168
H 1.2478 -2.9545 3.8279
H -0.0393 -1.5761 -1.8634
H -2.3066 4.2459 -1.9931
C -0.9756 4.3437 -0.2891
H 1.7346 -3.8003 2.3352
H -1.3185 1.2550 0.2594

Structure: CCc1nnc([C@H](C)N2c3ccnnc3[C@@H]3CC[C@H]32)[nH]1

38
C14H18N6
C -0.0995 -1.0070 -0.7844
H 1.1627 1.0982 -4.0275
H 2.3015 2.8442 -0.2479
H -2.1160 -0.5365 3.3149
H -0.9180 -1.2626 4.3832
C 1.1496 0.8929 1.1599
H -0.1974 1.0010 5.1619
C -0.7459 0.8874 4.2296
H -0.8988 0.0387 -4.9193
N -1.3210 -2.7564 -1.9138
H 1.6336 2.4798 -1.8428
H 1.0129 -1.6477 0.9743
N 2.1217 0.7512 2.0167
H 1.5164 -0.3522 -3.0713
N -0.0424 0.9947 1.8086
H -1.4034 1.7526 4.1285
H -2.2908 -0.3830 5.0607
C 0.3464 -1.9019 0.1627
H -0.6345 1.7093 -2.3907
C -1.5681 -0.4004 4.2474
C -1.2242 -0.4237 -2.8027
C -0.4193 -0.5174 -4.1172
H 0.5622 2.9946 -0.5271
H -0.9468 1.0404 1.3731
H 2.1931 0.4064 -0.5888
C -0.2629 0.6916 -2.3171
C 1.2868 0.9655 -0.3278
C 0.7213 0.2902 -3.4489
C 0.2624 0.8954 3.1369
H -0.1871 -1.5215 -4.4623
N 0.1059 0.3584 -0.9359
N -0.9294 -3.6357 -0.9679
C 1.4515 2.4138 -0.7719
H 0.1595 -3.9783 0.7077
C -0.1299 -3.2117 0.0017
C -0.9171 -1.5134 -1.8148
N 1.5547 0.7580 3.2833
H -2.2898 -0.2152 -2.8710

Structure: CCc1nnc([C@H](C)N2c3ccnnc3[C@@H]3CC[C@@H]32)[nH]1

28
C9H10N6O2S
H 1.7266 1.7720 -1.1486
C 1.4115 -0.2376 -1.4819
N -3.6931 -2.1364 1.2208
C -1.6355 0.3221 -0.4061
C -2.6313 -1.9500 1.6501
O 2.3489 2.0584 1.1073
H -0.1569 2.1383 1.6911
H 0.7224 -0.7464 -3.4170
H 1.8067 0.6643 -3.3818
C 2.1136 0.9667 0.6366
H -0.9082 -2.4417 2.8298
N 1.7917 0.8655 -0.7078
O 1.4212 -1.3746 -1.0746
N -1.6023 1.5638 -0.9562
N -1.0119 2.3884 -0.1241
C 0.9921 0.1505 -2.8716
H 0.1377 0.8262 -2.8211
C -1.3227 -1.7111 2.1519
H -2.5685 -0.4265 -1.9763
H 3.0620 -0.2478 2.0666
C 2.1393 -0.2816 1.4891
S 0.8471 -0.2851 2.7684
H -2.6584 -1.4131 -0.6331
N -0.6751 1.6965 0.9468
C -1.0181 0.3775 0.8432
H 2.0818 -1.1944 0.9102
C -0.6188 -0.6022 1.8284
N -2.1015 -0.7416 -1.1401

Structure: CC(=O)NC(=O)CS/C(=C/C#N)c1[nH]nnc1N

19
C7H9NO2
H -2.0135 -2.1552 1.2772
H -0.7668 -2.4252 -1.0838
C -0.4388 -0.9626 0.4381
H -0.6738 1.0202 1.2014
H 0.7571 -2.6018 -0.2264
C 0.3518 2.3542 -0.5978
H 0.5231 2.5513 -2.7059
H -1.4770 -0.8424 2.3190
C -1.1363 -1.5982 1.6132
N 0.4395 -3.2826 2.8615
H 0.5649 -1.3123 -1.4222
C -0.2621 -2.5383 2.3229
C 0.0612 -1.8701 -0.6392
O -0.1035 3.0095 0.2967
O 0.2943 0.9912 -0.6400
C 1.0518 2.8757 -1.8123
C -0.3191 0.3623 0.4232
H 1.0884 3.9578 -1.7690
H 2.0589 2.4666 -1.8564

Structure: CC(=O)O/C=C(\C)CC#N